**Effects of one substituent (calculated, gas phase, 298.15 K, ±2 kJ/mol)**

**Bond dissociation enthalpy**

substituent: molecule; product; bond dissociation enthalpy (kJ/mol)
dimethylamino: CN(C)c1ccc(C(C)(C)C)[nH]1; CN(C)C1=CC=C(C(C)(C)C)[N]1 + [H]; 311.0
amino: CC(C)(C)c1ccc(N)[nH]1; CC(C)(C)C1=CC=C(N)[N]1 + [H]; 319.2
methoxy: COc1ccc(C(C)(C)C)[nH]1; COC1=CC=C(C(C)(C)C)[N]1 + [H]; 326.9
fluoro: CC(C)(C)c1ccc(F)[nH]1; CC(C)(C)C1=CC=C(F)[N]1 + [H]; 345.1
methylthio: CSc1ccc(C(C)(C)C)[nH]1; CSC1=CC=C(C(C)(C)C)[N]1 + [H]; 355.0
phenyl: CC(C)(C)c1ccc(-c2ccccc2)[nH]1; CC(C)(C)C1=CC=C(c2ccccc2)[N]1 + [H]; 356.6
vinyl: C=Cc1ccc(C(C)(C)C)[nH]1; C=CC1=CC=C(C(C)(C)C)[N]1 + [H]; 359.9
bromo: CC(C)(C)c1ccc(Br)[nH]1; CC(C)(C)C1=CC=C(Br)[N]1 + [H]; 364.6
ethyl: CCc1ccc(C(C)(C)C)[nH]1; CCC1=CC=C(C(C)(C)C)[N]1 + [H]; 369.5
methyl: Cc1ccc(C(C)(C)C)[nH]1; CC1=CC=C(C(C)(C)C)[N]1 + [H]; 370.2
benzyl: CC(C)(C)c1ccc(Cc2ccccc2)[nH]1; CC(C)(C)C1=CC=C(Cc2ccccc2)[N]1 + [H]; 372.8
aminomethyl: CC(C)(C)c1ccc(CN)[nH]1; CC(C)(C)C1=CC=C(CN)[N]1 + [H]; 378.4
H: CC(C)(C)c1ccc[nH]1; CC(C)(C)C1=CC=C[N]1 + [H]; 382.8
carbamoyl: CC(C)(C)c1ccc(C(N)=O)[nH]1; CC(C)(C)C1=CC=C(C(N)=O)[N]1 + [H]; 385.9
cyano: CC(C)(C)c1ccc(C#N)[nH]1; CC(C)(C)C1=CC=C(C#N)[N]1 + [H]; 389.1
trifluoromethyl: CC(C)(C)c1ccc(C(F)(F)F)[nH]1; CC(C)(C)C1=CC=C(C(F)(F)F)[N]1 + [H]; 390.3
methylsulfonyl: CC(C)(C)c1ccc(S(C)(=O)=O)[nH]1; CC(C)(C)C1=CC=C(S(C)(=O)=O)[N]1 + [H]; 398.3
carboxy: CC(C)(C)c1ccc(C(=O)O)[nH]1; CC(C)(C)C1=CC=C(C(=O)O)[N]1 + [H]; 399.0
formyl: CC(C)(C)c1ccc(C=O)[nH]1; CC(C)(C)C1=CC=C(C=O)[N]1 + [H]; 401.3
nitro: CC(C)(C)c1ccc([N+](=O)[O-])[nH]1; CC(C)(C)C1=CC=C([N+](=O)[O-])[N]1 + [H]; 402.6

carbamoyl: C=Cc1ccc(C(N)=O)cc1; C=Cc1c[c]c(C(N)=O)cc1 + [H]; 463.7
tert-butyl: C=Cc1ccc(C(C)(C)C)cc1; C=Cc1c[c]c(C(C)(C)C)cc1 + [H]; 465.4
vinyl: C=Cc1ccc(C=C)cc1; C=Cc1[c]cc(C=C)cc1 + [H]; 468.8
phenyl: C=Cc1ccc(-c2ccccc2)cc1; C=Cc1c[c]c(-c2ccccc2)cc1 + [H]; 470.3
methyl: C=Cc1ccc(C)cc1; C=Cc1c[c]c(C)cc1 + [H]; 470.9
isopropyl: C=Cc1ccc(C(C)C)cc1; C=Cc1c[c]c(C(C)C)cc1 + [H]; 470.9
H: styrene (C=Cc1ccccc1); C=Cc1c[c]ccc1 + [H]; 470.9
ethyl: C=Cc1ccc(CC)cc1; C=Cc1c[c]c(CC)cc1 + [H]; 471.0
methoxy: C=Cc1ccc(OC)cc1; C=Cc1c[c]c(OC)cc1 + [H]; 471.1
acetamido: C=Cc1ccc(NC(C)=O)cc1; C=Cc1c[c]c(NC(C)=O)cc1 + [H]; 471.8
carboxymethyl: C=Cc1ccc(CC(=O)O)cc1; C=Cc1c[c]c(CC(=O)O)cc1 + [H]; 472.2
formyl: C=Cc1ccc(C=O)cc1; C=Cc1c[c]c(C=O)cc1 + [H]; 473.9
hydroxymethyl: C=Cc1ccc(CO)cc1; C=Cc1c[c]c(CO)cc1 + [H]; 474.4
acetoxy: C=Cc1ccc(OC(C)=O)cc1; C=Cc1c[c]c(OC(C)=O)cc1 + [H]; 475.3
methoxycarbonyl: C=Cc1ccc(C(=O)OC)cc1; C=Cc1c[c]c(C(=O)OC)cc1 + [H]; 475.4
bromo: C=Cc1ccc(Br)cc1; C=Cc1c[c]c(Br)cc1 + [H]; 476.7
trifluoromethyl: C=Cc1ccc(C(F)(F)F)cc1; C=Cc1c[c]c(C(F)(F)F)cc1 + [H]; 477.7
methylsulfonyl: C=Cc1ccc(S(C)(=O)=O)cc1; C=Cc1c[c]c(S(C)(=O)=O)cc1 + [H]; 478.3
chloro: C=Cc1ccc(Cl)cc1; C=Cc1c[c]c(Cl)cc1 + [H]; 478.5
hydroxy: C=Cc1ccc(O)cc1; C=Cc1c[c]c(O)cc1 + [H]; 479.6

**Hydrolysis of the C(=O)-N bond with O**

substituent: molecule; product; reaction enthalpy (kJ/mol)
cyclopropyl: CC(C)CNC(=O)c1cccc(C2CC2)c1; CC(C)CN + O=C(O)c1cccc(C2CC2)c1; 25.8
H: CC(C)CNC(=O)c1ccccc1; CC(C)CN + O=C(O)c1ccccc1; 26.3
methyl: Cc1cccc(C(=O)NCC(C)C)c1; CC(C)CN + Cc1cccc(C(=O)O)c1; 26.5
tert-butyl: CC(C)CNC(=O)c1cccc(C(C)(C)C)c1; CC(C)(C)c1cccc(C(=O)O)c1 + CC(C)CN; 26.7
dimethylamino: CC(C)CNC(=O)c1cccc(N(C)C)c1; CC(C)CN + CN(C)c1cccc(C(=O)O)c1; 27.2
amino: CC(C)CNC(=O)c1cccc(N)c1; CC(C)CN + Nc1cccc(C(=O)O)c1; 27.4
methoxy: COc1cccc(C(=O)NCC(C)C)c1; CC(C)CN + COc1cccc(C(=O)O)c1; 27.6
mercapto: CC(C)CNC(=O)c1cccc(S)c1; CC(C)CN + O=C(O)c1cccc(S)c1; 27.9
chloro: CC(C)CNC(=O)c1cccc(Cl)c1; CC(C)CN + O=C(O)c1cccc(Cl)c1; 28.0
fluoro: CC(C)CNC(=O)c1cccc(F)c1; CC(C)CN + O=C(O)c1cccc(F)c1; 28.0
ethynyl: C#Cc1cccc(C(=O)NCC(C)C)c1; C#Cc1cccc(C(=O)O)c1 + CC(C)CN; 28.0
hydroxy: CC(C)CNC(=O)c1cccc(O)c1; CC(C)CN + O=C(O)c1cccc(O)c1; 28.1
bromo: CC(C)CNC(=O)c1cccc(Br)c1; CC(C)CN + O=C(O)c1cccc(Br)c1; 28.3
acetyl: CC(=O)c1cccc(C(=O)NCC(C)C)c1; CC(=O)c1cccc(C(=O)O)c1 + CC(C)CN; 28.6
trifluoromethyl: CC(C)CNC(=O)c1cccc(C(F)(F)F)c1; CC(C)CN + O=C(O)c1cccc(C(F)(F)F)c1; 28.7
cyano: CC(C)CNC(=O)c1cccc(C#N)c1; CC(C)CN + N#Cc1cccc(C(=O)O)c1; 29.1
acetoxy: CC(=O)Oc1cccc(C(=O)NCC(C)C)c1; CC(=O)Oc1cccc(C(=O)O)c1 + CC(C)CN; 29.1
formyl: CC(C)CNC(=O)c1cccc(C=O)c1; CC(C)CN + O=Cc1cccc(C(=O)O)c1; 29.4
carboxy: CC(C)CNC(=O)c1cccc(C(=O)O)c1; CC(C)CN + O=C(O)c1cccc(C(=O)O)c1; 29.7
nitro: CC(C)CNC(=O)c1cccc([N+](=O)[O-])c1; CC(C)CN + O=C(O)c1cccc([N+](=O)[O-])c1; 30.7